Relaxed molecules, calculated positions (Å). Atoms in the order of the SMILES, hydrogens last

CP(C)(=O)C1CCCC1

| atom | x (Å) | y (Å) | z (Å) |
| --- | --- | --- | --- |
| C1 | 0.436 | 2.511 | -0.785 |
| P2 | 0.454 | 1.257 | 0.512 |
| C3 | -0.601 | 1.935 | 1.807 |
| O4 | 1.812 | 0.900 | 0.976 |
| C5 | -0.462 | -0.143 | -0.170 |
| C6 | 0.245 | -0.714 | -1.425 |
| C7 | 0.121 | -2.230 | -1.277 |
| C8 | 0.318 | -2.433 | 0.221 |
| C9 | -0.526 | -1.319 | 0.846 |
| H10 | 0.918 | 3.412 | -0.410 |
| H11 | 1.000 | 2.145 | -1.640 |
| H12 | -0.582 | 2.746 | -1.096 |
| H13 | -0.695 | 1.207 | 2.611 |
| H14 | -0.133 | 2.833 | 2.208 |
| H15 | -1.591 | 2.183 | 1.425 |
| H16 | -1.468 | 0.197 | -0.422 |
| H17 | 1.303 | -0.444 | -1.408 |
| H18 | -0.186 | -0.330 | -2.348 |
| H19 | -0.881 | -2.555 | -1.568 |
| H20 | 0.841 | -2.773 | -1.887 |
| H21 | 1.368 | -2.274 | 0.472 |
| H22 | 0.028 | -3.423 | 0.569 |
| H23 | -1.560 | -1.645 | 0.960 |
| H24 | -0.156 | -1.043 | 1.833 |

C=C(/C=C/F)c1ccc(F)cc1

| atom | x (Å) | y (Å) | z (Å) |
| --- | --- | --- | --- |
| C1 | -2.576 | -0.214 | -0.508 |
| C2 | -1.489 | 0.300 | 0.085 |
| C3 | -1.606 | 1.394 | 1.044 |
| C4 | -0.556 | 1.941 | 1.653 |
| F5 | -0.714 | 2.946 | 2.525 |
| C6 | -0.132 | -0.230 | -0.220 |
| C7 | 0.618 | 0.304 | -1.267 |
| C8 | 1.887 | -0.185 | -1.557 |
| C9 | 2.392 | -1.210 | -0.779 |
| F10 | 3.618 | -1.686 | -1.051 |
| C11 | 1.680 | -1.762 | 0.270 |
| C12 | 0.413 | -1.261 | 0.546 |
| H13 | -3.564 | 0.168 | -0.291 |
| H14 | -2.490 | -1.024 | -1.218 |
| H15 | -2.593 | 1.778 | 1.266 |
| H16 | 0.476 | 1.655 | 1.522 |
| H17 | 0.205 | 1.107 | -1.862 |
| H18 | 2.479 | 0.216 | -2.367 |
| H19 | 2.113 | -2.563 | 0.850 |
| H20 | -0.162 | -1.676 | 1.362 |